**Enthalpies of isomers, computed (gas phase, 298.15 K)**

C9H20N2O (±0.02 eV)

isomer,ΔH relative to the lowest isomer listed (eV)
CN(CC(C)(C)C)C(=O)CCN,0.000
CC(C)CN(C)C(=O)CN(C)C,0.627
CO[C@@H]1CC[C@@H](N(C)C)C[C@H]1N,1.158

C9H14N2O2 (±0.01 eV)

isomer,ΔH relative to the lowest isomer listed (eV)
C#C[C@@H]1CC[C@@](NNC=O)(OC)C1,0.000
C#C[C@@H]1CC[C@](NNC=O)(OC)C1,0.000